# Electron affinities of radicals (computed, gas phase, 298.15 K, ±2 kJ/mol)

| radical | anion | electron affinity (kJ/mol) |
| --- | --- | --- |
| COC(=O)[CH]NC(=O)CC(=O)OC | COC(=O)[CH-]NC(=O)CC(=O)OC | 171.7 |
| C[Si](C)(C)C=CO[CH]C=O | C[Si](C)(C)C=CO[CH-]C=O | 186.2 |
| C=CC1(C(=O)c2ccc3snnc3n2)CC[N]c2cnccc21 | C=CC1(C(=O)c2ccc3snnc3n2)CC[N-]c2cnccc21 | 214.6 |
| COC(=O)[CH]C(=O)NCC(=O)OC | COC(=O)[CH-]C(=O)NCC(=O)OC | 270.3 |
| COC(=O)C[N]C(=O)CC(=O)OC | COC(=O)C[N-]C(=O)CC(=O)OC | 306.6 |
| [C]#Cc1ccnc(Cl)n1 | [C-]#Cc1ccnc(Cl)n1 | 385.1 |